# Computed reaction enthalpies from bond strengths (gas phase, 298.15 K, bond dissociation enthalpies in kcal/mol, machine-learned potential, ±0.6 kcal/mol)

N#CC(O)CC(=O)CCl + ClCl -> ClCCl + N#CC(O)CC(=O)Cl; broken C-C in N#CC(O)CC(=O)CCl 81.8, Cl-Cl in ClCl 57.8; formed C-Cl in ClCCl 78.8, C-Cl in N#CC(O)CC(=O)Cl 84.3; ΔH 139.6 - 163.1 = -23.5 kcal/mol

N#CCC(O)CC(=O)CC(F)F + Cl -> N#CCC(O)(Cl)CC(=O)CC(F)F + [H][H]; broken C-H in N#CCC(O)CC(=O)CC(F)F 94.5, Cl-H in Cl 103.0; formed C-Cl in N#CCC(O)(Cl)CC(=O)CC(F)F 81.7, H-H in [H][H] 104.1; ΔH 197.5 - 185.8 = 11.7 kcal/mol

N#CCCC(=O)CC(O)[SiH3] + S -> OC([SiH3])S + CC(=O)CCC#N; broken C-C in N#CCCC(=O)CC(O)[SiH3] 76.5, S-H in S 90.9; formed C-S in OC([SiH3])S 67.9, C-H in CC(=O)CCC#N 96.4; ΔH 167.4 - 164.3 = 3.1 kcal/mol

NCC(O)CC(=O)Cc1ccc(Cl)cc1 + Br -> NCC(O)CC(=O)CBr + Clc1ccccc1; broken C-C in NCC(O)CC(=O)Cc1ccc(Cl)cc1 98.0, Br-H in Br 87.2; formed C-Br in NCC(O)CC(=O)CBr 63.5, C-H in Clc1ccccc1 113.4; ΔH 185.2 - 176.9 = 8.3 kcal/mol

NCCC(=O)CC(O)Cc1ccccc1 + O -> Oc1ccccc1 + CC(O)CC(=O)CCN; broken C-C in NCCC(=O)CC(O)Cc1ccccc1 103.9, O-H in O 118.6; formed C-O in Oc1ccccc1 111.3, C-H in CC(O)CC(=O)CCN 101.5; ΔH 222.5 - 212.8 = 9.7 kcal/mol

Nc1ccc(CC(=O)CC(O)Br)cc1 + C -> CC(=O)CC(O)Br + Cc1ccc(N)cc1; broken C-C in Nc1ccc(CC(=O)CC(O)Br)cc1 74.7, C-H in C 104.7; formed C-C in CC(=O)CC(O)Br 87.7, C-H in Cc1ccc(N)cc1 88.3; ΔH 179.4 - 176.0 = 3.4 kcal/mol